Conformers (calculated, isolated molecules, atoms numbered as in the SMILES, hydrogens last, machine-learned potential, ±0.4 kJ/mol):

**CC(=O)[C@@H]1CC[C@@]23[C@@H](C1)C[C@]2(N(C)C)S[C@@H]3[Si](C)(C)C**

conformer  shape                                                            relative energy (kJ/mol)
1          C1-C2-C4-C5 -55°; C10-C11-N12-C13 -60°; S15-C16-Si17-C18 66°     0.0
2          C1-C2-C4-C5 -150°; C10-C11-N12-C13 -62°; S15-C16-Si17-C18 -60°   1.2
3          C1-C2-C4-C5 80°; C10-C11-N12-C13 171°; S15-C16-Si17-C18 176°     5.0
4          C1-C2-C4-C5 -168°; C10-C11-N12-C13 -63°; S15-C16-Si17-C18 -168°  8.4

**CC(=O)[C@@H]1CC[C@@]23COCC[C@@H]2NCSC[C@@]13N**

conformer  shape                                                                                                                            relative energy (kJ/mol)
1          C1-C2-C4-C5 -148°; C16-C17-N18-H39 180°; C6 on C7 axial; C17 on C7 equatorial; N13 on C12 axial                                  0.0
2          C1-C2-C4-C5 -22°; C16-C17-N18-H39 -59°; C6 on C7 axial; C17 on C7 equatorial; N13 on C12 axial; hydrogen bond N18-H···O3 2.13 Å  2.0
3          C1-C2-C4-C5 -75°; C16-C17-N18-H39 -55°; C6 on C7 axial; C17 on C7 equatorial; N13 on C12 axial; hydrogen bond N18-H···O3 2.10 Å  6.9
4          C1-C2-C4-C5 -69°; C16-C17-N18-H39 67°; C6 on C7 axial; C17 on C7 equatorial; N13 on C12 axial; hydrogen bond N18-H···O3 2.18 Å   12.0
5          C1-C2-C4-C5 20°; C16-C17-N18-H39 39°; C6 on C7 axial; C17 on C7 equatorial; N13 on C12 axial                                     13.9

**CC(=O)[C@@H]1CC[C@@]23COCC[C@@H]2NCSC[C@]13N**

conformer  shape                                                                                                                            relative energy (kJ/mol)
1          C1-C2-C4-C5 -136°; C16-C17-N18-H39 58°; C6 on C7 axial; C17 on C7 equatorial; N13 on C12 axial                                   0.0
2          C1-C2-C4-C5 -138°; C16-C17-N18-H39 -37°; C6 on C7 axial; C17 on C7 equatorial; N13 on C12 axial                                  3.8
3          C1-C2-C4-C5 -137°; C16-C17-N18-H39 64°; C6 on C7 axial; C17 on C7 equatorial; N13 on C12 axial                                   4.2
4          C1-C2-C4-C5 -76°; C16-C17-N18-H39 49°; C6 on C7 axial; C17 on C7 equatorial; N13 on C12 axial                                    4.3
5          C1-C2-C4-C5 26°; C16-C17-N18-H39 -62°; C6 on C7 axial; C17 on C7 equatorial; N13 on C12 axial; hydrogen bond N18-H···N13 2.27 Å  10.7

**CC(=O)[C@@H]1CC[C@@]23COCC[C@H]2NCSC[C@@]13N**

conformer  shape                                                                                                                                relative energy (kJ/mol)
1          C1-C2-C4-C5 -142°; C16-C17-N18-H39 -59°; C6 on C7 axial; C17 on C7 equatorial; N13 on C12 equatorial                                 0.0
2          C1-C2-C4-C5 -142°; C16-C17-N18-H39 160°; C6 on C7 axial; C17 on C7 equatorial; N13 on C12 equatorial                                 15.9
3          C1-C2-C4-C5 40°; C16-C17-N18-H39 -54°; C6 on C7 axial; C17 on C7 equatorial; N13 on C12 equatorial                                   22.3
4          C1-C2-C4-C5 -61°; C16-C17-N18-H39 -53°; hydrogen bond N18-H···O3 2.13 Å                                                              27.0
5          C1-C2-C4-C5 11°; C16-C17-N18-H39 -61°; C6 on C7 axial; C17 on C7 equatorial; N13 on C12 equatorial; hydrogen bond N18-H···O3 2.27 Å  30.2

**CC(=O)[C@@H]1CC[C@@]23COCC[C@H]2NCSC[C@]13N**

conformer  shape                                                                                                                                   relative energy (kJ/mol)
1          C1-C2-C4-C5 -52°; C16-C17-N18-H39 -47°; C6 on C7 axial; C17 on C7 equatorial; N13 on C12 equatorial; hydrogen bond N18-H···N13 2.08 Å   0.0
2          C1-C2-C4-C5 -61°; C16-C17-N18-H39 68°; C6 on C7 axial; C17 on C7 equatorial; N13 on C12 equatorial; hydrogen bond N18-H···N13 2.07 Å    0.4
3          C1-C2-C4-C5 -171°; C16-C17-N18-H39 -21°; C6 on C7 axial; C17 on C7 equatorial; N13 on C12 equatorial; hydrogen bond N13-H···N18 2.10 Å  2.4
4          C1-C2-C4-C5 -151°; C16-C17-N18-H39 -21°; C6 on C7 axial; C17 on C7 equatorial; N13 on C12 equatorial; hydrogen bond N13-H···N18 2.08 Å  4.7
5          C1-C2-C4-C5 -169°; C16-C17-N18-H39 68°; C6 on C7 axial; C17 on C7 equatorial; N13 on C12 equatorial; hydrogen bond N18-H···N13 2.07 Å   8.5

**CC(=O)[C@@H]1CC[C@@H]2[C@H](CNC[C@@H]2OC(F)(F)F)NC1**

conformer  shape                                                                                                                      relative energy (kJ/mol)
1          C1-C2-C4-C5 38°; C11-C12-O13-C14 103°; C12-O13-C14-F15 -177°; C6 on C7 equatorial; N18 on C8 equatorial; O13 on C12 axial  0.0
2          C1-C2-C4-C5 -146°; C11-C12-O13-C14 97°; C12-O13-C14-F15 64°; C6 on C7 equatorial; N18 on C8 equatorial; O13 on C12 axial   9.6
3          C1-C2-C4-C5 -80°; C11-C12-O13-C14 97°; C12-O13-C14-F15 -177°; C6 on C7 equatorial; N18 on C8 equatorial; O13 on C12 axial  10.8
4          C1-C2-C4-C5 159°; C11-C12-O13-C14 93°; C12-O13-C14-F15 -55°                                                                14.9
5          C1-C2-C4-C5 -42°; C11-C12-O13-C14 92°; C12-O13-C14-F15 65°                                                                 15.6